Conformers (calculated, gas phase, atoms numbered as in the SMILES, hydrogens last, machine-learned potential, ±0.1 kcal/mol):

Cc1ncnc(NS(=O)(=O)[C@H]2CC[C@H]([C@@H](OC(C)C)B(O)O)C2)n1:

conformer,shape,energy above the lowest (kcal/mol)
1,N5-C6-N7-S8 -20°; C6-N7-S8-O9 -42°; N7-S8-C11-C12 64°; C13-C14-C15-O16 -62°; C14-C15-O16-C17 -122°; hydrogen bond O21-H···O16 2.15 Å,0.00
2,N5-C6-N7-S8 -23°; C6-N7-S8-O9 -170°; N7-S8-C11-C12 58°; C13-C14-C15-O16 166°; C14-C15-O16-C17 -82°; hydrogen bond O21-H···O16 2.06 Å,1.08
3,N5-C6-N7-S8 -152°; C6-N7-S8-O9 153°; N7-S8-C11-C12 67°; C13-C14-C15-O16 167°; C14-C15-O16-C17 -84°; hydrogen bond O22-H···O16 2.05 Å,2.52
4,N5-C6-N7-S8 -154°; C6-N7-S8-O9 19°; N7-S8-C11-C12 68°; C13-C14-C15-O16 -63°; C14-C15-O16-C17 -149°; hydrogen bond O21-H···O16 2.17 Å,5.66
5,N5-C6-N7-S8 -33°; C6-N7-S8-O9 -18°; N7-S8-C11-C12 -61°; C13-C14-C15-O16 60°; C14-C15-O16-C17 -148°,10.83

Cc1ncnc(NS(=O)(=O)[C@H]2CC[C@@H]([C@H](OC(C)C)B(O)O)C2)n1:

conformer,shape,energy above the lowest (kcal/mol)
1,N5-C6-N7-S8 20°; C6-N7-S8-O9 44°; N7-S8-C11-C12 -172°; C13-C14-C15-O16 -60°; C14-C15-O16-C17 107°; hydrogen bond O22-H···O16 2.07 Å,0.00
2,N5-C6-N7-S8 23°; C6-N7-S8-O9 42°; N7-S8-C11-C12 -173°; C13-C14-C15-O16 -172°; C14-C15-O16-C17 86°; hydrogen bond O21-H···O16 2.07 Å,0.39
3,N5-C6-N7-S8 -24°; C6-N7-S8-O9 -171°; N7-S8-C11-C12 56°; C13-C14-C15-O16 -61°; C14-C15-O16-C17 155°; hydrogen bond O21-H···O16 2.20 Å,1.80
4,N5-C6-N7-S8 -24°; C6-N7-S8-O9 -41°; N7-S8-C11-C12 56°; C13-C14-C15-O16 54°; C14-C15-O16-C17 155°,6.26
5,N5-C6-N7-S8 26°; C6-N7-S8-O9 40°; N7-S8-C11-C12 180°; C13-C14-C15-O16 -60°; C14-C15-O16-C17 147°,7.00

Cc1ncnc(NS(=O)(=O)[C@H]2CC[C@@H]([C@@H](OC(C)C)B(O)O)C2)n1:

conformer,shape,energy above the lowest (kcal/mol)
1,N5-C6-N7-S8 25°; C6-N7-S8-O9 170°; N7-S8-C11-C12 -172°; C13-C14-C15-O16 62°; C14-C15-O16-C17 -138°; hydrogen bond O21-H···O16 2.13 Å,0.00
2,N5-C6-N7-S8 -157°; C6-N7-S8-O9 40°; N7-S8-C11-C12 -178°; C13-C14-C15-O16 -174°; C14-C15-O16-C17 -162°; hydrogen bond O22-H···O16 2.25 Å,2.45
3,N5-C6-N7-S8 -152°; C6-N7-S8-O9 147°; N7-S8-C11-C12 70°; C13-C14-C15-O16 177°; C14-C15-O16-C17 -155°; hydrogen bond O21-H···O16 2.19 Å,4.08
4,N5-C6-N7-S8 -21°; C6-N7-S8-O9 -28°; N7-S8-C11-C12 -70°; C13-C14-C15-O16 59°; C14-C15-O16-C17 -146°,7.10
5,N5-C6-N7-S8 22°; C6-N7-S8-O9 173°; N7-S8-C11-C12 -171°; C13-C14-C15-O16 -60°; C14-C15-O16-C17 -85°,7.27

C[C@H]1c2c(c[nH]c2O)CC[C@]1(/C=N/O)C(F)(F)F:

conformer,shape,energy above the lowest (kcal/mol)
1,N6-C7-O8-H25 158°; C10-C11-C12-N13 1°; C12-N13-O14-H31 179°; C10-C11-C15-F16 -70°,0.00
2,N6-C7-O8-H25 -159°; C10-C11-C12-N13 -28°; C12-N13-O14-H31 180°; C10-C11-C15-F16 169°,0.54
3,N6-C7-O8-H25 -157°; C10-C11-C12-N13 119°; C12-N13-O14-H31 179°; C10-C11-C15-F16 -66°,1.09
4,N6-C7-O8-H25 -157°; C10-C11-C12-N13 -106°; C12-N13-O14-H31 179°; C10-C11-C15-F16 -65°,1.34